## Computed acidities (isolated molecules, 298.15 K, ±0.5 kcal/mol)

### C#CCCCC#C

ion formed: atom | deprotonation enthalpy (kcal/mol)
[C-]#CCCCC#C: C | 377.1

### C=CC=CCCC#N

C=CC=CC[CH-]C#N: C | 369.6

### C#CCc1cc(S)n[nH]1

C#CCc1cc(S)n[n-]1: N | 344.3
C#CCc1cc([S-])n[nH]1: S | 344.5
[C-]#CCc1cc(S)n[nH]1: C | 364.2

### CC(C)c1nc2ccc(C(C)(C)C)cc2[nH]1

CC(C)c1nc2ccc(C(C)(C)C)cc2[n-]1: N | 340.8

### NC(CCc1ccccc1)CC(F)(F)F

[NH-]C(CCc1ccccc1)CC(F)(F)F: N | 380.4

### CC(C)c1ccc2nc(C=O)[nH]c2c1

CC(C)c1ccc2nc(C=O)[n-]c2c1: N | 335.1